**Conformers, calculated (isolated molecules, atoms numbered as in the SMILES, hydrogens last, ±0.1 kcal/mol)**

O=C(CCF)Cc1ccc(F)cc1

conformer: shape | energy above the lowest (kcal/mol)
1: O1-C2-C3-C4 6°; C2-C3-C4-F5 179°; O1-C2-C6-C7 -102°; C2-C6-C7-C8 -116° | 0.00
2: O1-C2-C3-C4 -78°; C2-C3-C4-F5 -64°; O1-C2-C6-C7 -113°; C2-C6-C7-C8 -117° | 0.15
3: O1-C2-C3-C4 -80°; C2-C3-C4-F5 -64°; O1-C2-C6-C7 -118°; C2-C6-C7-C8 -111° | 0.18
4: O1-C2-C3-C4 32°; C2-C3-C4-F5 69°; O1-C2-C6-C7 -111°; C2-C6-C7-C8 -126° | 0.27
5: O1-C2-C3-C4 -8°; C2-C3-C4-F5 -179°; O1-C2-C6-C7 -20°; C2-C6-C7-C8 -114° | 0.98

O=C(CCO)CC(=O)OO

1: O1-C2-C3-C4 6°; C2-C3-C4-O5 -64°; C3-C4-O5-H15 68°; O1-C2-C6-C7 -102°; C2-C6-C7-O8 -53°; hydrogen bond O5-H···O1 2.21 Å; hydrogen bond O10-H···O8 1.85 Å | 0.00
2: O1-C2-C3-C4 -6°; C2-C3-C4-O5 65°; C3-C4-O5-H15 -68°; O1-C2-C6-C7 -143°; C2-C6-C7-O8 74°; hydrogen bond O5-H···O1 2.22 Å; hydrogen bond O10-H···O8 1.85 Å | 0.42
3: O1-C2-C3-C4 -2°; C2-C3-C4-O5 -62°; C3-C4-O5-H15 70°; O1-C2-C6-C7 -148°; C2-C6-C7-O8 -81°; hydrogen bond O5-H···O1 2.22 Å; hydrogen bond O10-H···O8 1.85 Å | 0.47
4: O1-C2-C3-C4 -132°; C2-C3-C4-O5 48°; C3-C4-O5-H15 64°; O1-C2-C6-C7 -123°; C2-C6-C7-O8 -52°; hydrogen bond O10-H···O8 1.85 Å | 1.60
5: O1-C2-C3-C4 119°; C2-C3-C4-O5 69°; C3-C4-O5-H15 179°; O1-C2-C6-C7 138°; C2-C6-C7-O8 -29°; hydrogen bond O10-H···O8 1.84 Å | 2.08

18
O=C(CCO)CC(=O)OO conformer 1, 0.00 kcal/mol
O -0.323 0.537 -1.731
C 0.055 0.508 -0.581
C -0.817 0.902 0.579
C -2.242 1.203 0.156
O -2.316 2.328 -0.697
C 1.482 0.064 -0.266
C 1.489 -1.353 0.232
O 0.835 -1.802 1.142
O 2.343 -2.099 -0.482
O 2.361 -3.450 0.004
H -0.366 1.784 1.044
H -0.774 0.100 1.320
H -2.677 0.322 -0.323
H -2.841 1.439 1.032
H -1.898 2.069 -1.522
H 1.897 0.685 0.528
H 2.087 0.149 -1.163
H 1.703 -3.387 0.727

18
O=C(CCO)CC(=O)OO conformer 2, 0.42 kcal/mol
O -1.109 -1.904 -0.100
C -0.676 -0.778 -0.180
C -0.086 -0.045 0.997
C -0.227 -0.824 2.293
O 0.516 -2.024 2.273
C -0.761 -0.031 -1.510
C 0.443 0.825 -1.759
O 1.541 0.444 -2.078
O 0.163 2.122 -1.541
O 1.339 2.928 -1.717
H -0.563 0.937 1.069
H 0.971 0.138 0.784
H 0.164 -0.231 3.116
H -1.284 -1.021 2.489
H 0.088 -2.599 1.633
H -1.655 0.591 -1.483
H -0.850 -0.764 -2.307
H 1.985 2.238 -1.980

18
O=C(CCO)CC(=O)OO conformer 3, 0.47 kcal/mol
O 0.065 1.981 -0.736
C 0.149 0.801 -0.481
C 0.505 0.289 0.889
C 0.777 1.416 1.869
O 1.883 2.204 1.478
C -0.055 -0.213 -1.608
C -0.671 -1.500 -1.151
O -0.106 -2.431 -0.631
O -1.998 -1.489 -1.365
O -2.595 -2.704 -0.886
H 1.374 -0.366 0.795
H -0.312 -0.345 1.247
H -0.119 2.031 1.982
H 1.023 0.997 2.842
H 1.604 2.697 0.702
H 0.931 -0.452 -2.007
H -0.655 0.259 -2.380
H -1.799 -3.174 -0.560

18
O=C(CCO)CC(=O)OO conformer 4, 1.60 kcal/mol
O 1.744 1.772 -0.294
C 0.980 0.851 -0.134
C 1.307 -0.312 0.773
C 1.041 -1.657 0.116
O 1.600 -1.728 -1.189
C -0.345 0.837 -0.894
C -1.537 0.756 0.010
O -1.732 -0.046 0.893
O -2.418 1.726 -0.284
O -3.569 1.637 0.571
H 0.699 -0.234 1.677
H 2.355 -0.207 1.053
H 1.420 -2.460 0.751
H -0.028 -1.814 -0.009
H 2.555 -1.665 -1.117
H -0.356 -0.049 -1.533
H -0.396 1.727 -1.512
H -3.319 0.867 1.122

O=C(CCO)CCc1ccccc1

1: O1-C2-C3-C4 4°; C2-C3-C4-O5 -62°; C3-C4-O5-H18 65°; O1-C2-C6-C7 67°; C2-C6-C7-C8 62°; hydrogen bond O5-H···O1 2.13 Å | 0.00
2: O1-C2-C3-C4 -5°; C2-C3-C4-O5 62°; C3-C4-O5-H18 -65°; O1-C2-C6-C7 -64°; C2-C6-C7-C8 -63°; hydrogen bond O5-H···O1 2.14 Å | 0.01
3: O1-C2-C3-C4 -89°; C2-C3-C4-O5 -69°; C3-C4-O5-H18 91°; O1-C2-C6-C7 35°; C2-C6-C7-C8 69° | 0.84
4: O1-C2-C3-C4 2°; C2-C3-C4-O5 -62°; C3-C4-O5-H18 66°; O1-C2-C6-C7 -131°; C2-C6-C7-C8 53°; hydrogen bond O5-H···O1 2.15 Å | 1.43
5: O1-C2-C3-C4 -3°; C2-C3-C4-O5 178°; C3-C4-O5-H18 -180°; O1-C2-C6-C7 66°; C2-C6-C7-C8 61° | 2.45